Vibrations of C#C[C@H]1CCCN[C@H]1P(C)C, C9H16NP (computed, isolated molecules, harmonic)

Harmonic vibrations (cm^-1): 58, 95, 121, 139, 167, 195, 211, 232, 247, 264, 303, 334, 351, 393, 431, 517, 586, 641, 648, 667, 691, 725, 745, 814, 823, 835, 866, 886, 889, 919, 947, 974, 987, 1007, 1074, 1080, 1126, 1140, 1195, 1238, 1251, 1270, 1306, 1308, 1323, 1349, 1362, 1369, 1389, 1397, 1464, 1474, 1477, 1484, 1487, 1490, 1500, 1504, 2162, 2997, 3024, 3029, 3030, 3032, 3033, 3051, 3080, 3087, 3092, 3114, 3123, 3124, 3142, 3459, 3495
Zero-point energy: 147.0 kcal/mol
Entropy at 298.15 K (vibrations below 60 cm^-1 counted as 60): 454.6 J/(mol K)
Rotational constants (GHz): 1.382, 0.771, 0.619